# Bonds broken and formed (calculated, gas phase, 298.15 K, bond dissociation enthalpies in kJ/mol, machine-learned potential, ±2 kJ/mol)

O=C(O)c1csc(Br)n1 + O -> O=C(O)c1csc(O)n1 + Br; broken C-Br in O=C(O)c1csc(Br)n1 331.3, O-H in O 496.4; formed C-O in O=C(O)c1csc(O)n1 477.9, Br-H in Br 364.7; ΔH 827.7 - 842.6 = -14.9 kJ/mol

O=[N+]([O-])OCC1CO1 + OO -> O=[N+]([O-])OCO + OC1CO1; broken C-C in O=[N+]([O-])OCC1CO1 395.9, O-O in OO 209.5; formed C-O in O=[N+]([O-])OCO 419.9, C-O in OC1CO1 441.5; ΔH 605.4 - 861.4 = -256.0 kJ/mol